Computed proton affinities (gas phase, 298.15 K, ±0.02 eV)

FC(F)C1CCNCC1:

ion formed: atom; proton affinity (eV)
FC(F)C1CC[NH2+]CC1: N; 9.662

CC(CO)CO:

CC(CO)C[OH2+]: O; 8.922

O=C1CCC1C1CO1:

O=C1CCC1C1C[OH+]1: O; 8.658
[OH+]=C1CCC1C1CO1: O; 8.658